## Vibrations (calculated, gas phase, harmonic)

### NC(=O)c1ccc(C=O)nn1, C6H5N3O2

Vibrational wavenumbers, cm⁻¹: 66, 75, 150, 157, 252, 267, 333, 340, 399, 464, 473, 544, 632, 636, 658, 734, 749, 803, 855, 891, 1018, 1033, 1063, 1093, 1104, 1171, 1193, 1245, 1355, 1391, 1420, 1470, 1600, 1608, 1625, 1765, 1772, 3002, 3213, 3229, 3593, 3741
Zero-point energy: 294 kJ/mol
Entropy at 298.15 K (vibrations below 60 cm^-1 counted as 60): 402.0 J/(mol K)
Rotational constants (GHz): 3.702, 0.608, 0.522

### NC(=O)c1ccc(Cc2ccccc2)nn1, C12H11N3O

Vibrational wavenumbers, cm⁻¹: 9, 24, 39, 72, 104, 171, 211, 263, 283, 315, 361, 377, 395, 410, 478, 481, 500, 588, 623, 628, 638, 654, 710, 720, 740, 774, 800, 842, 852, 861, 886, 931, 942, 989, 1007, 1018, 1019, 1050, 1064, 1093, 1098, 1103, 1160, 1174, 1181, 1200, 1206, 1227, 1253, 1320, 1342, 1361, 1369, 1416, 1477, 1483, 1489, 1533, 1595, 1608, 1631, 1634, 1654, 1768, 3057, 3118, 3168, 3174, 3188, 3193, 3197, 3209, 3226, 3595, 3745
Zero-point energy: 557 kJ/mol
Entropy at 298.15 K (vibrations below 60 cm^-1 counted as 60): 485.5 J/(mol K)
Rotational constants (GHz): 1.376, 0.239, 0.237

### NCc1ccc(C(=O)O)nn1, C6H7N3O2

Vibrational wavenumbers, cm⁻¹: 39, 88, 103, 163, 215, 264, 291, 346, 397, 444, 502, 545, 630, 659, 724, 744, 754, 801, 839, 861, 892, 984, 1029, 1066, 1076, 1109, 1151, 1179, 1198, 1245, 1282, 1313, 1384, 1414, 1432, 1480, 1504, 1606, 1629, 1668, 1838, 3035, 3078, 3216, 3228, 3513, 3602, 3608
Zero-point energy: 360 kJ/mol
Entropy at 298.15 K (vibrations below 60 cm^-1 counted as 60): 407.6 J/(mol K)
Rotational constants (GHz): 3.494, 0.589, 0.511

### NCc1ccc(C(N)=O)nn1, C6H8N4O

Vibrational wavenumbers, cm⁻¹: 35, 70, 93, 165, 212, 264, 280, 320, 347, 394, 433, 486, 538, 604, 638, 653, 712, 739, 800, 832, 859, 892, 986, 1028, 1065, 1072, 1102, 1107, 1173, 1177, 1196, 1252, 1306, 1367, 1411, 1423, 1480, 1506, 1596, 1608, 1630, 1666, 1766, 3034, 3077, 3215, 3228, 3513, 3594, 3602, 3743
Zero-point energy: 391 kJ/mol
Entropy at 298.15 K (vibrations below 60 cm^-1 counted as 60): 417.5 J/(mol K)
Rotational constants (GHz): 3.452, 0.589, 0.512

### NCc1ccc(C=O)nn1, C6H7N3O

Vibrational wavenumbers, cm⁻¹: 41, 82, 153, 176, 229, 271, 308, 375, 413, 468, 544, 627, 659, 759, 779, 848, 856, 878, 983, 1018, 1030, 1061, 1075, 1112, 1173, 1182, 1232, 1267, 1314, 1375, 1403, 1418, 1473, 1504, 1601, 1626, 1667, 1762, 2996, 3036, 3078, 3208, 3223, 3514, 3603
Zero-point energy: 343 kJ/mol
Entropy at 298.15 K (vibrations below 60 cm^-1 counted as 60): 393.6 J/(mol K)
Rotational constants (GHz): 4.327, 0.725, 0.633

### NCc1ccc(Cl)nn1, C5H6ClN3

Vibrational wavenumbers, cm⁻¹: 42, 100, 193, 236, 302, 328, 385, 408, 471, 540, 642, 673, 764, 819, 846, 873, 986, 1008, 1055, 1060, 1101, 1162, 1172, 1188, 1251, 1304, 1366, 1412, 1459, 1508, 1586, 1620, 1665, 3036, 3079, 3213, 3226, 3510, 3598
Zero-point energy: 294 kJ/mol
Entropy at 298.15 K (vibrations below 60 cm^-1 counted as 60): 377.5 J/(mol K)
Rotational constants (GHz): 4.903, 0.704, 0.629